## Bond lengths and angles (computed, isolated molecules, atoms numbered as in the SMILES, hydrogens last)

### CP(C)[C@@H](CC=O)CCF

| bond | length (Å) |
| --- | --- |
| C1-P2 | 1.839 |
| P2-C3 | 1.839 |
| P2-C4 | 1.857 |
| C4-C5 | 1.529 |
| C5-C6 | 1.507 |
| C6=O7 | 1.207 |
| C4-C8 | 1.531 |
| C8-C9 | 1.512 |
| C9-F10 | 1.397 |

| angle | value (degrees) |
| --- | --- |
| C1-P2-C3 | 97.7 |
| C1-P2-C4 | 99.1 |
| C3-P2-C4 | 99.8 |
| P2-C4-C5 | 109.6 |
| P2-C4-C8 | 109.9 |
| C5-C4-C8 | 112.4 |
| C4-C5-C6 | 114.1 |
| C5-C6-O7 | 124.5 |
| C4-C8-C9 | 115.5 |
| C8-C9-F10 | 110.3 |

### CP(C)[C@@H](CC=O)C[S@](C)=O

| bond | length (Å) |
| --- | --- |
| C1-P2 | 1.837 |
| P2-C3 | 1.839 |
| P2-C4 | 1.861 |
| C4-C5 | 1.530 |
| C5-C6 | 1.506 |
| C6=O7 | 1.208 |
| C4-C8 | 1.525 |
| C8-S9 | 1.816 |
| S9-C10 | 1.793 |
| S9=O11 | 1.484 |

| angle | value (degrees) |
| --- | --- |
| C1-P2-C3 | 98.0 |
| C1-P2-C4 | 99.7 |
| C3-P2-C4 | 98.8 |
| P2-C4-C5 | 109.8 |
| P2-C4-C8 | 109.2 |
| C5-C4-C8 | 111.6 |
| C4-C5-C6 | 114.6 |
| C5-C6-O7 | 124.6 |
| C4-C8-S9 | 115.9 |
| C8-S9-C10 | 97.2 |
| C8-S9-O11 | 105.1 |
| C10-S9-O11 | 106.7 |